## Conformers (calculated, gas phase, atoms numbered as in the SMILES, hydrogens last, ±0.1 kcal/mol)

### C(=C/c1ccncc1)/C=N\C1CCC1

{"conformer": "1", "shape": "C1-C2-C3-C4 145°; C2-C1-C9-N10 167°; C9-N10-C11-C12 90°", "relative_energy_kcal_per_mol": 0.00}
{"conformer": "2", "shape": "C1-C2-C3-C4 -141°; C2-C1-C9-N10 -171°; C9-N10-C11-C12 -82°", "relative_energy_kcal_per_mol": 0.06}
{"conformer": "3", "shape": "C1-C2-C3-C4 39°; C2-C1-C9-N10 -169°; C9-N10-C11-C12 73°", "relative_energy_kcal_per_mol": 0.09}
{"conformer": "4", "shape": "C1-C2-C3-C4 -39°; C2-C1-C9-N10 -59°; C9-N10-C11-C12 -136°", "relative_energy_kcal_per_mol": 1.18}

### C(=C\c1ccncc1)/C=N/C1CCC1

{"conformer": "1", "shape": "C1-C2-C3-C4 -5°; C2-C1-C9-N10 -180°; C9-N10-C11-C12 -128°", "relative_energy_kcal_per_mol": 0.00}
{"conformer": "2", "shape": "C1-C2-C3-C4 6°; C2-C1-C9-N10 -180°; C9-N10-C11-C12 131°", "relative_energy_kcal_per_mol": 0.69}
{"conformer": "3", "shape": "C1-C2-C3-C4 3°; C2-C1-C9-N10 1°; C9-N10-C11-C12 131°", "relative_energy_kcal_per_mol": 2.49}
{"conformer": "4", "shape": "C1-C2-C3-C4 -178°; C2-C1-C9-N10 1°; C9-N10-C11-C12 133°", "relative_energy_kcal_per_mol": 3.19}

### CCCSCCc1ccccc1

{"conformer": "1", "shape": "C1-C2-C3-S4 180°; C2-C3-S4-C5 177°; C3-S4-C5-C6 90°; S4-C5-C6-C7 -63°; C5-C6-C7-C8 99°", "relative_energy_kcal_per_mol": 0.00}
{"conformer": "2", "shape": "C1-C2-C3-S4 70°; C2-C3-S4-C5 -178°; C3-S4-C5-C6 92°; S4-C5-C6-C7 -63°; C5-C6-C7-C8 98°", "relative_energy_kcal_per_mol": 0.12}
{"conformer": "3", "shape": "C1-C2-C3-S4 63°; C2-C3-S4-C5 72°; C3-S4-C5-C6 91°; S4-C5-C6-C7 -65°; C5-C6-C7-C8 -77°", "relative_energy_kcal_per_mol": 0.15}
{"conformer": "4", "shape": "C1-C2-C3-S4 -176°; C2-C3-S4-C5 -62°; C3-S4-C5-C6 -62°; S4-C5-C6-C7 -177°; C5-C6-C7-C8 -88°", "relative_energy_kcal_per_mol": 0.35}
{"conformer": "5", "shape": "C1-C2-C3-S4 59°; C2-C3-S4-C5 59°; C3-S4-C5-C6 62°; S4-C5-C6-C7 177°; C5-C6-C7-C8 -89°", "relative_energy_kcal_per_mol": 0.36}

### O=[N+]([O-])[C@H]1CCC[C@H]1CC1CCCC1

{"conformer": "1", "shape": "O1-N2-C4-C5 -36°; C7-C8-C9-C10 -176°; C8-C9-C10-C11 61°", "relative_energy_kcal_per_mol": 0.00}
{"conformer": "2", "shape": "O1-N2-C4-C5 -37°; C7-C8-C9-C10 -71°; C8-C9-C10-C11 71°", "relative_energy_kcal_per_mol": 1.32}
{"conformer": "3", "shape": "O1-N2-C4-C5 166°; C7-C8-C9-C10 -66°; C8-C9-C10-C11 -60°", "relative_energy_kcal_per_mol": 2.06}
{"conformer": "4", "shape": "O1-N2-C4-C5 -26°; C7-C8-C9-C10 -162°; C8-C9-C10-C11 -179°", "relative_energy_kcal_per_mol": 2.74}
{"conformer": "5", "shape": "O1-N2-C4-C5 145°; C7-C8-C9-C10 -65°; C8-C9-C10-C11 -44°", "relative_energy_kcal_per_mol": 2.83}

### O=[N+]([O-])[C@H]1CCC[C@@H]1CC1CCCC1

{"conformer": "1", "shape": "O1-N2-C4-C5 -53°; C7-C8-C9-C10 177°; C8-C9-C10-C11 -178°", "relative_energy_kcal_per_mol": 0.00}
{"conformer": "2", "shape": "O1-N2-C4-C5 -36°; C7-C8-C9-C10 61°; C8-C9-C10-C11 178°", "relative_energy_kcal_per_mol": 0.55}
{"conformer": "3", "shape": "O1-N2-C4-C5 119°; C7-C8-C9-C10 -179°; C8-C9-C10-C11 -62°", "relative_energy_kcal_per_mol": 0.78}
{"conformer": "4", "shape": "O1-N2-C4-C5 126°; C7-C8-C9-C10 64°; C8-C9-C10-C11 178°", "relative_energy_kcal_per_mol": 1.04}
{"conformer": "5", "shape": "O1-N2-C4-C5 -38°; C7-C8-C9-C10 -44°; C8-C9-C10-C11 178°", "relative_energy_kcal_per_mol": 2.37}

### COc1ccc([C@H]2C(=O)N[C@H]2S)cc1

{"conformer": "1", "shape": "C1-O2-C3-C4 180°; C5-C6-C7-C8 178°; N10-C11-S12-H23 66°", "relative_energy_kcal_per_mol": 0.00}
{"conformer": "2", "shape": "C1-O2-C3-C4 0°; C5-C6-C7-C8 176°; N10-C11-S12-H23 65°", "relative_energy_kcal_per_mol": 0.21}
{"conformer": "3", "shape": "C1-O2-C3-C4 180°; C5-C6-C7-C8 174°; N10-C11-S12-H23 -84°", "relative_energy_kcal_per_mol": 1.26}
{"conformer": "4", "shape": "C1-O2-C3-C4 179°; C5-C6-C7-C8 172°; N10-C11-S12-H23 178°", "relative_energy_kcal_per_mol": 2.24}